**Computed vibrations (isolated molecules, harmonic)**

CS[C@H]1C[C@H]2[C@H](C[C@@H](O)C(N)=O)[C@@H](C#N)C[C@@H]21, C12H18N2O2S:

Harmonic vibrations (cm^-1): 33, 42, 54, 64, 85, 90, 129, 136, 153, 171, 188, 228, 245, 276, 299, 312, 339, 346, 413, 437, 447, 470, 488, 508, 534, 578, 596, 621, 630, 667, 740, 764, 775, 791, 817, 845, 892, 933, 953, 967, 977, 994, 1002, 1019, 1058, 1061, 1091, 1099, 1109, 1114, 1123, 1150, 1165, 1174, 1195, 1209, 1223, 1246, 1260, 1274, 1282, 1286, 1295, 1307, 1322, 1346, 1358, 1370, 1385, 1392, 1420, 1434, 1477, 1482, 1490, 1491, 1494, 1505, 1646, 1757, 2278, 2992, 3012, 3031, 3042, 3045, 3057, 3058, 3066, 3072, 3076, 3086, 3128, 3132, 3144, 3148, 3562, 3701, 3706
Zero-point energy: 183.7 kcal/mol
Entropy at 298.15 K (vibrations below 60 cm^-1 counted as 60): 566.9 J/(mol K)
Rotational constants (GHz): 0.793, 0.198, 0.182

CS[C@H]1C[C@H]2[C@@H]1C[C@@H](C#N)[C@@H]2C[C@H](O)C(N)=O, C12H18N2O2S:

Harmonic vibrations (cm^-1): 28, 33, 58, 72, 82, 95, 115, 139, 157, 172, 196, 202, 235, 269, 292, 321, 323, 368, 396, 431, 442, 469, 476, 519, 548, 582, 624, 630, 654, 679, 743, 771, 784, 789, 843, 885, 908, 920, 960, 969, 977, 985, 1003, 1030, 1044, 1051, 1062, 1091, 1106, 1114, 1128, 1136, 1156, 1161, 1192, 1224, 1238, 1256, 1265, 1270, 1275, 1285, 1297, 1308, 1325, 1346, 1352, 1359, 1368, 1384, 1390, 1407, 1477, 1479, 1487, 1489, 1490, 1503, 1644, 1758, 2282, 3026, 3031, 3042, 3049, 3052, 3061, 3064, 3072, 3075, 3089, 3094, 3122, 3124, 3129, 3148, 3562, 3702, 3732
Zero-point energy: 183.8 kcal/mol
Entropy at 298.15 K (vibrations below 60 cm^-1 counted as 60): 566.5 J/(mol K)
Rotational constants (GHz): 0.693, 0.229, 0.207

CN[C@H]1[C@H](C)CC[C@H]1N(C(=O)Nc1ccccc1)C(=O)OC, C16H23N3O3:

Harmonic vibrations (cm^-1): 23, 31, 38, 49, 65, 81, 90, 130, 136, 146, 166, 172, 182, 200, 218, 238, 242, 252, 267, 273, 310, 344, 371, 413, 416, 438, 452, 457, 500, 516, 530, 574, 625, 650, 677, 701, 738, 766, 767, 774, 790, 799, 839, 850, 853, 879, 895, 918, 922, 967, 972, 986, 1002, 1004, 1010, 1015, 1018, 1049, 1052, 1087, 1108, 1133, 1138, 1155, 1161, 1164, 1173, 1183, 1188, 1201, 1210, 1227, 1229, 1251, 1265, 1280, 1298, 1320, 1334, 1336, 1345, 1351, 1359, 1370, 1382, 1401, 1410, 1450, 1460, 1482, 1486, 1492, 1496, 1497, 1501, 1503, 1508, 1510, 1510, 1525, 1537, 1606, 1649, 1654, 1727, 1768, 2976, 2994, 3017, 3024, 3062, 3063, 3068, 3072, 3094, 3100, 3117, 3118, 3132, 3159, 3172, 3182, 3185, 3186, 3196, 3210, 3258, 3472, 3562
Zero-point energy: 241.1 kcal/mol
Entropy at 298.15 K (vibrations below 60 cm^-1 counted as 60): 635.5 J/(mol K)
Rotational constants (GHz): 0.392, 0.191, 0.149

CN[C@H]1[C@@H](C)CC[C@H]1N(C(=O)Nc1ccccc1)C(=O)OC, C16H23N3O3:

Harmonic vibrations (cm^-1): 17, 23, 45, 52, 66, 70, 91, 101, 146, 157, 166, 184, 200, 212, 222, 247, 263, 274, 275, 287, 332, 341, 357, 375, 414, 424, 464, 466, 516, 552, 563, 580, 625, 658, 701, 717, 732, 748, 765, 768, 785, 804, 812, 843, 850, 888, 890, 919, 921, 951, 962, 984, 985, 1003, 1004, 1008, 1016, 1051, 1070, 1081, 1108, 1120, 1128, 1151, 1156, 1171, 1173, 1186, 1188, 1200, 1207, 1223, 1235, 1247, 1256, 1271, 1280, 1310, 1326, 1336, 1344, 1347, 1359, 1365, 1388, 1394, 1416, 1454, 1461, 1482, 1490, 1492, 1495, 1496, 1500, 1507, 1510, 1512, 1515, 1530, 1537, 1608, 1650, 1654, 1731, 1775, 3001, 3006, 3031, 3034, 3057, 3064, 3064, 3079, 3095, 3103, 3111, 3118, 3143, 3151, 3153, 3171, 3172, 3184, 3194, 3208, 3259, 3468, 3540
Zero-point energy: 241.2 kcal/mol
Entropy at 298.15 K (vibrations below 60 cm^-1 counted as 60): 633.0 J/(mol K)
Rotational constants (GHz): 0.571, 0.152, 0.139

CN[C@H]1[C@@H](C)CC[C@@H]1N(C(=O)Nc1ccccc1)C(=O)OC, C16H23N3O3:

Harmonic vibrations (cm^-1): 23, 26, 44, 58, 68, 87, 93, 102, 134, 147, 157, 178, 200, 219, 232, 244, 253, 257, 272, 295, 302, 348, 368, 411, 414, 420, 452, 464, 515, 534, 560, 584, 605, 625, 701, 733, 738, 765, 770, 780, 796, 808, 822, 850, 870, 894, 900, 922, 924, 950, 969, 985, 985, 1000, 1004, 1008, 1016, 1051, 1067, 1107, 1118, 1123, 1140, 1143, 1158, 1166, 1173, 1188, 1197, 1201, 1206, 1224, 1231, 1239, 1246, 1279, 1299, 1302, 1325, 1340, 1343, 1355, 1359, 1369, 1392, 1396, 1412, 1442, 1465, 1482, 1483, 1489, 1496, 1496, 1506, 1508, 1510, 1511, 1520, 1532, 1537, 1608, 1650, 1654, 1732, 1777, 2959, 2968, 3028, 3036, 3046, 3069, 3070, 3084, 3098, 3099, 3113, 3120, 3128, 3155, 3156, 3172, 3178, 3186, 3195, 3209, 3259, 3468, 3529
Zero-point energy: 241.2 kcal/mol
Entropy at 298.15 K (vibrations below 60 cm^-1 counted as 60): 632.9 J/(mol K)
Rotational constants (GHz): 0.569, 0.151, 0.133

CN[C@@H]1[C@@H](C)CC[C@H]1N(C(=O)Nc1ccccc1)C(=O)OC, C16H23N3O3:

Harmonic vibrations (cm^-1): 25, 30, 37, 43, 65, 85, 90, 110, 129, 145, 156, 182, 196, 204, 221, 242, 243, 253, 264, 274, 326, 343, 371, 387, 414, 440, 454, 479, 493, 516, 558, 576, 620, 625, 669, 702, 740, 743, 766, 772, 784, 794, 807, 850, 867, 875, 898, 921, 928, 955, 972, 985, 988, 1003, 1007, 1016, 1041, 1052, 1079, 1105, 1109, 1125, 1139, 1143, 1156, 1166, 1172, 1178, 1188, 1200, 1221, 1227, 1232, 1243, 1262, 1274, 1289, 1322, 1333, 1336, 1340, 1349, 1359, 1375, 1390, 1413, 1419, 1450, 1461, 1482, 1487, 1491, 1494, 1496, 1501, 1505, 1507, 1509, 1510, 1530, 1537, 1607, 1649, 1654, 1729, 1771, 2987, 3008, 3023, 3051, 3055, 3070, 3076, 3079, 3093, 3102, 3106, 3118, 3141, 3156, 3172, 3179, 3180, 3185, 3195, 3209, 3259, 3467, 3554
Zero-point energy: 241.2 kcal/mol
Entropy at 298.15 K (vibrations below 60 cm^-1 counted as 60): 636.3 J/(mol K)
Rotational constants (GHz): 0.430, 0.175, 0.138